Calculated reaction energies (isolated molecules, 298.15 K, ±0.03 eV)

reaction                                                                                         type                                             heat of reaction (eV)  Gibbs energy of reaction (eV)
NCC(=O)Nc1cccc(Cl)c1 + nitric acid, O[N+](=O)[O-] → NCC(=O)Nc1cc(Cl)ccc1[N+](=O)[O-] + water, O  nitration of the aromatic ring with nitric acid  -1.242                 -1.168
NCC(=O)Nc1cccc(Cl)c1 + nitric acid, O[N+](=O)[O-] → NCC(=O)Nc1cccc(Cl)c1[N+](=O)[O-] + water, O  nitration of the aromatic ring with nitric acid  -0.997                 -0.927
NCC(=O)Nc1cccc(Cl)c1 + methane, C → ethylamine, CCN + O=CNc1cccc(Cl)c1                           exchange of groups with methane                  0.500                  0.408
NCC(=O)Nc1cccc(Cl)c1 + chlorine, ClCl → NC(Cl)C(=O)Nc1cccc(Cl)c1 + hydrogen chloride, Cl         chlorination of a saturated carbon               -1.295                 -1.260
NCC(=O)Nc1cccc(F)c1 + chlorine, ClCl → NC(Cl)C(=O)Nc1cccc(F)c1 + hydrogen chloride, Cl           chlorination of a saturated carbon               -1.299                 -1.264
NCC(=O)Nc1cccc(F)c1 + water, O → glycine, NCC(=O)O + Nc1cccc(F)c1                                hydrolysis of the C(=O)-N bond                   0.172                  0.082
NCC(=O)Nc1cccc(F)c1 + chlorine, ClCl → NCC(=O)Nc1cc(F)cc(Cl)c1 + hydrogen chloride, Cl           chlorination of the aromatic ring                -1.245                 -1.221
NCC(=O)Nc1cccc(F)c1 + nitric acid, O[N+](=O)[O-] → NCC(=O)Nc1cc(F)ccc1[N+](=O)[O-] + water, O    nitration of the aromatic ring with nitric acid  -1.260                 -1.186
NCC(=O)Nc1cccc(O)c1 + chlorine, ClCl → NCC(=O)Nc1ccc(Cl)c(O)c1 + hydrogen chloride, Cl           chlorination of the aromatic ring                -1.292                 -1.264
NCC(=O)Nc1cccc(O)c1 + methane, C → CC(=O)Nc1cccc(O)c1 + methylamine, CN                          exchange of groups with methane                  0.309                  0.184
NCC(=O)Nc1cccc(O)c1 + methane, C → ethylamine, CCN + O=CNc1cccc(O)c1                             exchange of groups with methane                  0.490                  0.392
NCC(=O)Nc1cccc(O)c1 + water, O → glycine, NCC(=O)O + Nc1cccc(O)c1                                hydrolysis of the C(=O)-N bond                   0.204                  0.109